## Effects of one substituent, calculated (gas phase, 298.15 K, ±2 kJ/mol)

### Bond dissociation enthalpy

substituent: molecule; product; bond dissociation enthalpy (kJ/mol)
mercapto: CCc1csc(S)n1; CCc1[c]sc(S)n1 + [H]; 496
methoxycarbonyl: CCc1csc(C(=O)OC)n1; CCc1[c]sc(C(=O)OC)n1 + [H]; 495
H: CCc1cscn1; CCc1[c]scn1 + [H]; 496
nitro: CCc1csc([N+](=O)[O-])n1; CCc1[c]sc([N+](=O)[O-])n1 + [H]; 495
amino: CCc1csc(N)n1; CCc1[c]sc(N)n1 + [H]; 496
isopropyl: CCc1csc(C(C)C)n1; CCc1[c]sc(C(C)C)n1 + [H]; 495
methoxy: CCc1csc(OC)n1; CCc1[c]sc(OC)n1 + [H]; 495
benzyl: CCc1csc(Cc2ccccc2)n1; CCc1[c]sc(Cc2ccccc2)n1 + [H]; 494

### Hydrolysis of the C(=O)-O bond with O

substituent: molecule; product; reaction enthalpy (kJ/mol)
chloro: CC(=O)OCCCl; CC(=O)O + OCCCl; 9
methylthio: CSCCOC(C)=O; CC(=O)O + CSCCO; 13
carbamoyl: CC(=O)OCCC(N)=O; CC(=O)O + NC(=O)CCO; 7
4-methoxyphenyl: COc1ccc(CCOC(C)=O)cc1; CC(=O)O + COc1ccc(CCO)cc1; 15
methyl: CCCOC(C)=O; CC(=O)O + CCCO; 19
methylsulfonyl: CC(=O)OCCS(C)(=O)=O; CC(=O)O + CS(=O)(=O)CCO; 10
amino: CC(=O)OCCN; CC(=O)O + NCCO; 10
4-aminophenyl: CC(=O)OCCc1ccc(N)cc1; CC(=O)O + Nc1ccc(CCO)cc1; 15